A relaxed molecule: calculated positions (Å); atoms in no particular order

30
C13H15NS
H 5.957 -0.248 -4.349
H -0.784 1.955 0.788
C -4.838 -0.371 1.994
C 0.022 0.150 0.120
S 6.142 0.527 -2.070
H 4.461 -1.216 -1.909
C -3.169 1.341 1.669
H -5.095 1.688 2.545
C -2.277 0.428 1.099
C -0.967 0.892 0.658
C -4.427 0.956 2.111
H 6.570 -1.522 -3.262
H -4.266 -2.327 1.313
C 3.561 0.566 -1.211
C 4.570 -0.149 -1.738
H 3.691 1.633 -1.063
H -0.111 -0.915 -0.028
H -6.544 -0.170 3.075
H 7.628 -0.192 -3.755
N -6.123 -0.760 2.376
H -2.052 -1.643 0.545
C -2.705 -0.902 0.983
H -2.867 2.375 1.771
H -6.209 -1.732 2.615
C -3.958 -1.295 1.421
C 6.605 -0.462 -3.504
H 1.428 1.774 -0.132
C 2.299 -0.011 -0.815
H 2.170 -1.079 -0.965
C 1.289 0.708 -0.280

SMILES: CS/C=C/C=C/C=C/c1ccc(N)cc1